Computed reaction enthalpies from bond strengths (gas phase, 298.15 K, bond dissociation enthalpies in kJ/mol, machine-learned potential, ±2 kJ/mol)

CN(C)c1ncncn1 + ClCl (chlorine) -> CN(CCl)c1ncncn1 + Cl (hydrogen chloride); broken C-H in CN(C)c1ncncn1 385.3, Cl-Cl in ClCl (chlorine) 242.0; formed C-Cl in CN(CCl)c1ncncn1 324.4, H-Cl in Cl (hydrogen chloride) 431.1; ΔH 627.3 - 755.5 = -128.2 kJ/mol